# Calculated geometry (isolated molecules, Å, at the energy minimum)

## OCCN1CC[C@@H](CNc2nnno2)C1, C8H15N5O2

30
OCCN1CC[C@@H](CNc2nnno2)C1 C8H15N5O2
O 3.31 -1.58 -0.08
C 2.82 -0.96 1.11
C 2.28 0.40 0.77
N 1.03 0.37 0.03
C 1.17 0.03 -1.40
C -0.18 0.44 -2.00
C -0.76 1.47 -1.01
C -2.03 0.97 -0.33
N -1.73 -0.24 0.42
C -2.70 -1.02 0.89
N -4.00 -0.83 0.74
N -4.55 -1.90 1.39
N -3.71 -2.67 1.89
O -2.40 -2.10 1.58
C 0.38 1.68 -0.01
H 3.69 -2.43 0.16
H 3.63 -0.84 1.83
H 2.04 -1.57 1.57
H 3.04 0.97 0.22
H 2.08 0.92 1.71
H 1.40 -1.02 -1.52
H 1.99 0.61 -1.84
H -0.05 0.87 -3.00
H -0.84 -0.41 -2.10
H -1.01 2.41 -1.51
H -2.80 0.74 -1.07
H -2.43 1.74 0.33
H -0.76 -0.46 0.60
H 0.03 1.96 0.98
H 1.07 2.45 -0.37

Rotational constants (GHz): 0.967, 0.331, 0.274

## CC(=O)n1nc(C[C@@H](O)[C@H](N)OC(F)(F)F)cc1/C=N/O, C10H13F3N4O4

34
CC(=O)n1nc(C[C@@H](O)[C@H](N)OC(F)(F)F)cc1/C=N/O C10H13F3N4O4
C -1.43 -2.64 3.30
C -2.11 -2.75 1.98
O -2.89 -3.63 1.68
N -1.79 -1.73 1.05
N -0.93 -0.74 1.43
C -0.84 0.06 0.39
C 0.05 1.25 0.45
C 1.23 1.14 -0.50
O 0.74 1.25 -1.83
C 2.27 2.22 -0.24
N 1.73 3.51 -0.42
O 3.35 1.90 -1.21
C 4.59 2.14 -0.79
F 5.43 1.93 -1.79
F 4.75 3.41 -0.37
F 4.95 1.36 0.23
C -1.64 -0.40 -0.69
C -2.24 -1.54 -0.24
C -3.17 -2.43 -0.93
N -3.52 -2.10 -2.12
O -4.39 -3.05 -2.64
H -1.74 -3.49 3.90
H -1.70 -1.71 3.79
H -0.35 -2.64 3.18
H 0.42 1.36 1.47
H -0.50 2.16 0.19
H 1.72 0.17 -0.36
H 1.46 1.03 -2.43
H 2.70 2.11 0.75
H 2.41 4.24 -0.29
H 1.29 3.60 -1.32
H -1.74 0.05 -1.66
H -3.53 -3.33 -0.45
H -4.58 -2.70 -3.51

Rotational constants (GHz): 0.556, 0.111, 0.101

## CC(=O)n1nc(C[C@@H](O)[C@H](N)OC(F)(F)F)cc1/C=N\O, C10H13F3N4O4

34
CC(=O)n1nc(C[C@@H](O)[C@H](N)OC(F)(F)F)cc1/C=N\O C10H13F3N4O4
C 2.15 0.34 3.35
C 2.59 1.00 2.08
O 3.38 1.92 2.04
N 2.02 0.48 0.90
N 1.16 -0.56 1.00
C 0.78 -0.84 -0.23
C -0.24 -1.90 -0.47
C -1.60 -1.58 0.16
O -1.51 -1.45 1.56
C -2.24 -0.32 -0.46
N -1.78 0.85 0.17
O -3.71 -0.45 -0.30
C -4.37 -0.74 -1.41
F -4.26 0.22 -2.35
F -5.65 -0.89 -1.13
F -3.94 -1.88 -2.00
C 1.41 0.01 -1.16
C 2.21 0.85 -0.42
C 3.10 1.93 -0.82
N 3.34 2.36 -2.00
O 2.63 1.68 -2.99
H 1.08 0.46 3.49
H 2.35 -0.72 3.33
H 2.68 0.82 4.17
H 0.09 -2.84 -0.04
H -0.37 -2.05 -1.55
H -2.27 -2.41 -0.04
H -0.64 -1.08 1.76
H -2.04 -0.28 -1.52
H -1.99 0.81 1.16
H -2.21 1.68 -0.23
H 1.30 0.01 -2.23
H 3.64 2.46 -0.05
H 2.92 2.12 -3.79

Rotational constants (GHz): 0.514, 0.153, 0.131

## O=C(Nc1cncnn1)c1ccc(O)c(OC(F)(F)F)c1, C11H7F3N4O3

28
O=C(Nc1cncnn1)c1ccc(O)c(OC(F)(F)F)c1 C11H7F3N4O3
O -1.01 0.57 1.69
C -0.47 -0.24 0.97
N -0.74 -1.58 1.00
C -1.64 -2.24 1.83
C -2.31 -1.66 2.92
N -3.13 -2.40 3.65
C -3.25 -3.68 3.26
N -2.64 -4.26 2.24
N -1.81 -3.51 1.51
C 0.56 0.17 -0.04
C 1.50 -0.70 -0.58
C 2.45 -0.24 -1.49
C 2.45 1.09 -1.87
O 3.38 1.52 -2.75
C 1.50 1.95 -1.33
O 1.58 3.30 -1.70
C 0.64 3.74 -2.57
F 0.63 3.02 -3.69
F 0.93 4.99 -2.86
F -0.58 3.69 -2.05
C 0.57 1.51 -0.40
H -0.37 -2.18 0.27
H -2.18 -0.62 3.18
H -3.91 -4.31 3.83
H 1.55 -1.74 -0.28
H 3.20 -0.90 -1.90
H 3.26 2.47 -2.88
H -0.14 2.20 0.04

Rotational constants (GHz): 0.785, 0.121, 0.111